Computed conformers (gas phase, atoms numbered as in the SMILES, hydrogens last, machine-learned potential, ±0.004 eV)

NC[C@@]1(O)C[C@H](OCCCl)C[C@H]1CCc1cnc(S(N)(=O)=O)s1:

conformer: shape, relative energy (eV)
1: H24-N1-C2-C3 -82°; N1-C2-C3-O4 -53°; C2-C3-O4-H28 40°; C5-C6-O7-C8 168°; C6-O7-C8-C9 -110°; hydrogen bond O4-H···N1 2.13 Å, 0.000
2: H24-N1-C2-C3 -82°; N1-C2-C3-O4 -54°; C2-C3-O4-H28 40°; C5-C6-O7-C8 76°; C6-O7-C8-C9 -95°; hydrogen bond O4-H···N1 2.16 Å, 0.048
3: H24-N1-C2-C3 -70°; N1-C2-C3-O4 59°; C2-C3-O4-H28 -84°; C5-C6-O7-C8 73°; C6-O7-C8-C9 179°, 0.123
4: H24-N1-C2-C3 79°; N1-C2-C3-O4 -179°; C2-C3-O4-H28 179°; C5-C6-O7-C8 150°; C6-O7-C8-C9 74°, 0.166
5: H24-N1-C2-C3 161°; N1-C2-C3-O4 -55°; C2-C3-O4-H28 44°; C5-C6-O7-C8 76°; C6-O7-C8-C9 -167°; hydrogen bond O4-H···N1 2.18 Å, 0.168

NC1CCN(CO)CC1:

1: H10-N1-C2-C3 -60°; C4-N5-C6-O7 69°; N5-C6-O7-H19 53°; N1 on C2 equatorial; C6 on N5 equatorial, 0.000
2: H10-N1-C2-C3 60°; C4-N5-C6-O7 -70°; N5-C6-O7-H19 -51°; N1 on C2 axial; C6 on N5 equatorial, 0.026
3: H10-N1-C2-C3 -180°; C4-N5-C6-O7 -64°; N5-C6-O7-H19 180°; N1 on C2 equatorial; C6 on N5 equatorial, 0.041
4: H10-N1-C2-C3 -58°; C4-N5-C6-O7 -69°; N5-C6-O7-H19 -53°; N1 on C2 axial; C6 on N5 equatorial, 0.060
5: H10-N1-C2-C3 60°; C4-N5-C6-O7 -73°; N5-C6-O7-H19 -47°; N1 on C2 equatorial; C6 on N5 axial, 0.088

C#C[C@@H](NC(N)=O)C(=O)O:

1: C2-C3-N4-C5 -169°; C3-N4-C5-N6 -168°; N4-C5-N6-H14 -27°; C2-C3-C8-O9 -103°; C3-C8-O10-H16 -179°, 0.000
2: C2-C3-N4-C5 -153°; C3-N4-C5-N6 165°; N4-C5-N6-H14 18°; C2-C3-C8-O9 -3°; C3-C8-O10-H16 1°; hydrogen bond O10-H···O7 1.74 Å, 0.014
3: C2-C3-N4-C5 51°; C3-N4-C5-N6 -162°; N4-C5-N6-H14 -165°; C2-C3-C8-O9 109°; C3-C8-O10-H16 -3°; hydrogen bond O10-H···O7 1.68 Å, 0.061
4: C2-C3-N4-C5 53°; C3-N4-C5-N6 -169°; N4-C5-N6-H14 173°; C2-C3-C8-O9 109°; C3-C8-O10-H16 -3°; hydrogen bond O10-H···O7 1.68 Å, 0.063
5: C2-C3-N4-C5 -90°; C3-N4-C5-N6 -169°; N4-C5-N6-H14 -167°; C2-C3-C8-O9 -144°; C3-C8-O10-H16 -11°, 0.103

C=C[C@@]1(Br)[C@@H](C)C[C@@H](F)CN1C(=O)NC(C)=O:

1: C1-C2-C3-Br4 148°; C10-N11-C12-O13 21°; N11-C12-N14-C15 -169°; C12-N14-C15-C16 3°, 0.000
2: C1-C2-C3-Br4 -19°; C10-N11-C12-O13 18°; N11-C12-N14-C15 -170°; C12-N14-C15-C16 4°, 0.032
3: C1-C2-C3-Br4 -18°; C10-N11-C12-O13 -151°; N11-C12-N14-C15 -170°; C12-N14-C15-C16 11°, 0.129
4: C1-C2-C3-Br4 -96°; C10-N11-C12-O13 145°; N11-C12-N14-C15 166°; C12-N14-C15-C16 -8°, 0.191